## Bonds broken and formed (computed, gas phase, 298.15 K, bond dissociation enthalpies in kJ/mol, from a machine-learned potential, ±2 kJ/mol)

CCC1OCCCC1N + hydrogen bromide (Br) -> bromoethane (CCBr) + NC1CCCOC1; broken C-C in CCC1OCCCC1N 366.6, Br-H in hydrogen bromide (Br) 364.7; formed C-Br in bromoethane (CCBr) 296.5, C-H in NC1CCCOC1 403.2; ΔH 731.3 - 699.7 = 31.6 kJ/mol